Computed isomers of C13H25NO (isolated molecules, 298.15 K, machine-learned potential, ±0.011 eV)

| isomer | enthalpy above the lowest of these (eV) |
| --- | --- |
| CC(C)N1CCCC[C@@H]2CCOCC[C@@H]21 | 0.083 |
| CC(C)N1CCCC[C@@H]2CCOCC[C@H]21 | 0.000 |